Computed enthalpies of homolysis (gas phase, 298.15 K, ±2 kJ/mol):

C=Cc1cnc([N+](=O)[O-])cn1:

bond	radicals formed	enthalpy of homolysis (kJ/mol)
C-C	vinyl radical ([CH]=C) + O=[N+]([O-])c1cn[c]cn1	480.4
C-H	[CH]=Cc1cnc([N+](=O)[O-])cn1 + hydrogen atom ([H])	467.7
C-H	C=Cc1cnc([N+](=O)[O-])[c]n1 + hydrogen atom ([H])	456.2
C-H	C=Cc1[c]nc([N+](=O)[O-])cn1 + hydrogen atom ([H])	452.0
C-H	C=[C]c1cnc([N+](=O)[O-])cn1 + hydrogen atom ([H])	439.2
C-N	C=Cc1cn[c]cn1 + O=[N+][O-]	272.2

CC(=O)Nc1cnc(-c2ccccc2)cn1:

bond	radicals formed	enthalpy of homolysis (kJ/mol)
C-C	CC(=O)Nc1cn[c]cn1 + phenyl radical ([c]1ccccc1)	483.6
C-H	CC(=O)Nc1cnc(-c2cc[c]cc2)cn1 + hydrogen atom ([H])	472.4
C-H	CC(=O)Nc1cnc(-c2c[c]ccc2)cn1 + hydrogen atom ([H])	471.2
C-H	CC(=O)Nc1cnc(-c2[c]cccc2)cn1 + hydrogen atom ([H])	466.1
C-N	CC([NH])=O + [c]1cnc(-c2ccccc2)cn1	462.2
C-H	CC(=O)Nc1[c]nc(-c2ccccc2)cn1 + hydrogen atom ([H])	452.6
C-H	CC(=O)Nc1cnc(-c2ccccc2)[c]n1 + hydrogen atom ([H])	444.2
N-H	CC(=O)[N]c1cnc(-c2ccccc2)cn1 + hydrogen atom ([H])	415.3
C-H	[CH2]C(=O)Nc1cnc(-c2ccccc2)cn1 + hydrogen atom ([H])	409.5
C-C	methyl radical ([CH3]) + O=[C]Nc1cnc(-c2ccccc2)cn1	373.0
C-N	acetyl radical (C[C]=O) + [NH]c1cnc(-c2ccccc2)cn1	352.3

CC(=O)Nc1cnc(Br)cn1:

bond	radicals formed	enthalpy of homolysis (kJ/mol)
C-N	CC([NH])=O + Brc1cn[c]cn1	464.0
C-H	CC(=O)Nc1[c]nc(Br)cn1 + hydrogen atom ([H])	459.5
C-H	CC(=O)Nc1cnc(Br)[c]n1 + hydrogen atom ([H])	457.3
N-H	CC(=O)[N]c1cnc(Br)cn1 + hydrogen atom ([H])	433.6
C-H	[CH2]C(=O)Nc1cnc(Br)cn1 + hydrogen atom ([H])	409.9
C-C	methyl radical ([CH3]) + O=[C]Nc1cnc(Br)cn1	375.1
C-N	acetyl radical (C[C]=O) + [NH]c1cnc(Br)cn1	359.4
C-Br	CC(=O)Nc1cn[c]cn1 + bromine atom ([Br])	326.0

CC(=O)Nc1cnc(C(=O)O)cn1:

bond	radicals formed	enthalpy of homolysis (kJ/mol)
O-H	CC(=O)Nc1cnc(C([O])=O)cn1 + hydrogen atom ([H])	470.5
C-N	CC([NH])=O + O=C(O)c1cn[c]cn1	468.8
C-O	CC(=O)Nc1cnc([C]=O)cn1 + hydroxyl radical ([OH])	468.6
C-H	CC(=O)Nc1cnc(C(=O)O)[c]n1 + hydrogen atom ([H])	462.5
C-H	CC(=O)Nc1[c]nc(C(=O)O)cn1 + hydrogen atom ([H])	461.5
N-H	CC(=O)[N]c1cnc(C(=O)O)cn1 + hydrogen atom ([H])	433.4
C-C	CC(=O)Nc1cn[c]cn1 + O=[C]O	431.1
C-H	[CH2]C(=O)Nc1cnc(C(=O)O)cn1 + hydrogen atom ([H])	409.9
C-C	methyl radical ([CH3]) + O=[C]Nc1cnc(C(=O)O)cn1	377.5
C-N	acetyl radical (C[C]=O) + [NH]c1cnc(C(=O)O)cn1	366.9

CC(=O)Nc1cnc(C(C)(C)C)cn1:

bond	radicals formed	enthalpy of homolysis (kJ/mol)
C-N	CC([NH])=O + CC(C)(C)c1cn[c]cn1	460.0
C-H	CC(=O)Nc1[c]nc(C(C)(C)C)cn1 + hydrogen atom ([H])	452.8
C-H	CC(=O)Nc1cnc(C(C)(C)C)[c]n1 + hydrogen atom ([H])	446.6
N-H	CC(=O)[N]c1cnc(C(C)(C)C)cn1 + hydrogen atom ([H])	431.5
C-H	[CH2]C(C)(C)c1cnc(NC(C)=O)cn1 + hydrogen atom ([H])	428.1
C-H	[CH2]C(=O)Nc1cnc(C(C)(C)C)cn1 + hydrogen atom ([H])	409.7
C-C	CC(=O)Nc1cn[c]cn1 + tert-butyl radical (C[C](C)C)	408.5
C-C	methyl radical ([CH3]) + CC(C)(C)c1cnc(N[C]=O)cn1	372.4
C-N	acetyl radical (C[C]=O) + CC(C)(C)c1cnc([NH])cn1	358.5
C-C	C[C](C)c1cnc(NC(C)=O)cn1 + methyl radical ([CH3])	316.2

CC(=O)Nc1cnc(C(C)=O)cn1:

bond	radicals formed	enthalpy of homolysis (kJ/mol)
C-N	CC([NH])=O + CC(=O)c1cn[c]cn1	465.4
C-H	CC(=O)Nc1cnc(C(C)=O)[c]n1 + hydrogen atom ([H])	458.7
C-H	CC(=O)Nc1[c]nc(C(C)=O)cn1 + hydrogen atom ([H])	456.4
N-H	CC(=O)[N]c1cnc(C(C)=O)cn1 + hydrogen atom ([H])	427.6
C-H	[CH2]C(=O)Nc1cnc(C(C)=O)cn1 + hydrogen atom ([H])	409.7
C-H	[CH2]C(=O)c1cnc(NC(C)=O)cn1 + hydrogen atom ([H])	400.1
C-C	CC(=O)Nc1cn[c]cn1 + acetyl radical (C[C]=O)	398.7
C-C	methyl radical ([CH3]) + CC(=O)c1cnc(N[C]=O)cn1	375.2
C-C	CC(=O)Nc1cnc([C]=O)cn1 + methyl radical ([CH3])	370.9
C-N	acetyl radical (C[C]=O) + CC(=O)c1cnc([NH])cn1	362.4

CC(=O)Nc1cnc(C(N)=O)cn1:

bond	radicals formed	enthalpy of homolysis (kJ/mol)
N-H	CC(=O)Nc1cnc(C([NH])=O)cn1 + hydrogen atom ([H])	487.1
C-N	CC([NH])=O + NC(=O)c1cn[c]cn1	465.7
C-H	CC(=O)Nc1cnc(C(N)=O)[c]n1 + hydrogen atom ([H])	461.9
C-H	CC(=O)Nc1[c]nc(C(N)=O)cn1 + hydrogen atom ([H])	458.3
N-H	CC(=O)[N]c1cnc(C(N)=O)cn1 + hydrogen atom ([H])	439.5
C-N	CC(=O)Nc1cnc([C]=O)cn1 + amino radical ([NH2])	438.2
C-C	CC(=O)Nc1cn[c]cn1 + N[C]=O	422.6
C-H	[CH2]C(=O)Nc1cnc(C(N)=O)cn1 + hydrogen atom ([H])	409.8
C-C	methyl radical ([CH3]) + NC(=O)c1cnc(N[C]=O)cn1	375.3
C-N	acetyl radical (C[C]=O) + [NH]c1cnc(C(N)=O)cn1	363.2